Effects of one substituent, calculated (gas phase, 298.15 K, ±2 kJ/mol):

Bond dissociation enthalpy:

substituent     molecule                product                         bond dissociation enthalpy (kJ/mol)
dihydroxyboryl  OB(O)C(Cl)CCC(F)(F)F    OB(O)[CH]Cl + [CH2]CC(F)(F)F    344
methyl          CC(Cl)CCC(F)(F)F        C[CH]Cl + [CH2]CC(F)(F)F        372
H               FC(F)(F)CCCCl           [CH2]CC(F)(F)F + [CH2]Cl        373
carboxymethyl   O=C(O)CC(Cl)CCC(F)(F)F  O=C(O)C[CH]Cl + [CH2]CC(F)(F)F  374
allyl           C=CCC(Cl)CCC(F)(F)F     C=CC[CH]Cl + [CH2]CC(F)(F)F     374
fluoromethyl    FCC(Cl)CCC(F)(F)F       FC[CH]Cl + [CH2]CC(F)(F)F       374

substituent    molecule              product                     bond dissociation enthalpy (kJ/mol)
carbamoyl      NC(=O)CNS(=O)(=O)CBr  [NH]CC(N)=O + O=[S](=O)CBr  315
amino          NCNS(=O)(=O)CBr       [NH]CN + O=[S](=O)CBr       320
hydroxymethyl  O=S(=O)(CBr)NCCO      O=[S](=O)CBr + [NH]CCO      321
methyl         CCNS(=O)(=O)CBr       CC[NH] + O=[S](=O)CBr       324
ethyl          CCCNS(=O)(=O)CBr      CCC[NH] + O=[S](=O)CBr      324
isopropyl      CC(C)CNS(=O)(=O)CBr   CC(C)C[NH] + O=[S](=O)CBr   324
vinyl          C=CCNS(=O)(=O)CBr     C=CC[NH] + O=[S](=O)CBr     325
aminomethyl    NCCNS(=O)(=O)CBr      [NH]CCN + O=[S](=O)CBr      329

Deprotonation enthalpy:

substituent    molecule                       product                            deprotonation enthalpy (kJ/mol)
4-nitrophenyl  NCC(CN)c1ccc([N+](=O)[O-])cc1  [NH-]CC(CN)c1ccc([N+](=O)[O-])cc1  1570
cyano          N#CC(CN)CN                     N#CC(C[NH-])CN                     1582
hydroxy        NCC(O)CN                       [NH-]CC(O)CN                       1598
ethynyl        C#CC(CN)CN                     C#CC(C[NH-])CN                     1608
amino          NCC(N)CN                       [NH-]CC(N)CN                       1621
aminomethyl    NCC(CN)CN                      [NH-]CC(CN)CN                      1623
H              NCCCN                          [NH-]CCCN                          1632
cyclopropyl    NCC(CN)C1CC1                   [NH-]CC(CN)C1CC1                   1635